**Bond dissociation enthalpies (computed, gas phase, 298.15 K, from a machine-learned potential, ±2 kJ/mol)**

**NCC1C=CCC=C1**

{"bond": "C-N", "radicals_formed": "amino radical, [NH2] + [CH2]C1C=CCC=C1", "bond_dissociation_enthalpy_kj_per_mol": 367.0}
{"bond": "C-C", "radicals_formed": "[CH2]N + [CH]1C=CCC=C1", "bond_dissociation_enthalpy_kj_per_mol": 246.3}
{"bond": "N-H", "radicals_formed": "[NH]CC1C=CCC=C1 + hydrogen atom, [H]", "bond_dissociation_enthalpy_kj_per_mol": 421.0}
{"bond": "C-H", "radicals_formed": "N[CH]C1C=CCC=C1 + hydrogen atom, [H]", "bond_dissociation_enthalpy_kj_per_mol": 389.4}
{"bond": "C-H", "radicals_formed": "NC[C]1C=CCC=C1 + hydrogen atom, [H]", "bond_dissociation_enthalpy_kj_per_mol": 318.1}
{"bond": "C-H", "radicals_formed": "NCC1[C]=CCC=C1 + hydrogen atom, [H]", "bond_dissociation_enthalpy_kj_per_mol": 459.1}
{"bond": "C-H", "radicals_formed": "NCC1C=[C]CC=C1 + hydrogen atom, [H]", "bond_dissociation_enthalpy_kj_per_mol": 458.9}
{"bond": "C-H", "radicals_formed": "NCC1C=C[CH]C=C1 + hydrogen atom, [H]", "bond_dissociation_enthalpy_kj_per_mol": 316.8}

**C=CCC(=O)NCC=O**

{"bond": "C-C", "radicals_formed": "vinyl radical, [CH]=C + [CH2]C(=O)NCC=O", "bond_dissociation_enthalpy_kj_per_mol": 406.1}
{"bond": "C-C", "radicals_formed": "allyl radical, [CH2]C=C + O=[C]NCC=O", "bond_dissociation_enthalpy_kj_per_mol": 310.6}
{"bond": "C-N", "radicals_formed": "C=CC[C]=O + [NH]CC=O", "bond_dissociation_enthalpy_kj_per_mol": 410.6}
{"bond": "C-N", "radicals_formed": "C=CCC([NH])=O + [CH2]C=O", "bond_dissociation_enthalpy_kj_per_mol": 380.8}
{"bond": "C-C", "radicals_formed": "[CH2]NC(=O)CC=C + formyl radical, [CH]=O", "bond_dissociation_enthalpy_kj_per_mol": 324.1}
{"bond": "C-H", "radicals_formed": "[CH]=CCC(=O)NCC=O + hydrogen atom, [H]", "bond_dissociation_enthalpy_kj_per_mol": 467.5}
{"bond": "C-H", "radicals_formed": "C=[C]CC(=O)NCC=O + hydrogen atom, [H]", "bond_dissociation_enthalpy_kj_per_mol": 452.6}
{"bond": "C-H", "radicals_formed": "C=C[CH]C(=O)NCC=O + hydrogen atom, [H]", "bond_dissociation_enthalpy_kj_per_mol": 350.6}
{"bond": "N-H", "radicals_formed": "C=CCC(=O)[N]CC=O + hydrogen atom, [H]", "bond_dissociation_enthalpy_kj_per_mol": 459.5}
{"bond": "C-H", "radicals_formed": "C=CCC(=O)N[CH]C=O + hydrogen atom, [H]", "bond_dissociation_enthalpy_kj_per_mol": 333.7}
{"bond": "C-H", "radicals_formed": "C=CCC(=O)NC[C]=O + hydrogen atom, [H]", "bond_dissociation_enthalpy_kj_per_mol": 385.1}

**COC(=O)COC(=O)NCF**

{"bond": "C-O", "radicals_formed": "methyl radical, [CH3] + [O]C(=O)COC(=O)NCF", "bond_dissociation_enthalpy_kj_per_mol": 373.4}
{"bond": "C-O", "radicals_formed": "methoxy radical, C[O] + O=[C]COC(=O)NCF", "bond_dissociation_enthalpy_kj_per_mol": 418.0}
{"bond": "C-C", "radicals_formed": "CO[C]=O + [CH2]OC(=O)NCF", "bond_dissociation_enthalpy_kj_per_mol": 377.2}
{"bond": "C-O", "radicals_formed": "[CH2]C(=O)OC + [O]C(=O)NCF", "bond_dissociation_enthalpy_kj_per_mol": 349.0}
{"bond": "C-O", "radicals_formed": "COC(=O)C[O] + O=[C]NCF", "bond_dissociation_enthalpy_kj_per_mol": 424.8}
{"bond": "C-N", "radicals_formed": "COC(=O)CO[C]=O + [NH]CF", "bond_dissociation_enthalpy_kj_per_mol": 426.6}
{"bond": "C-N", "radicals_formed": "COC(=O)COC([NH])=O + [CH2]F", "bond_dissociation_enthalpy_kj_per_mol": 423.1}
{"bond": "C-F", "radicals_formed": "[CH2]NC(=O)OCC(=O)OC + fluorine atom, [F]", "bond_dissociation_enthalpy_kj_per_mol": 457.6}
{"bond": "C-H", "radicals_formed": "[CH2]OC(=O)COC(=O)NCF + hydrogen atom, [H]", "bond_dissociation_enthalpy_kj_per_mol": 422.7}
{"bond": "C-H", "radicals_formed": "COC(=O)[CH]OC(=O)NCF + hydrogen atom, [H]", "bond_dissociation_enthalpy_kj_per_mol": 390.2}
{"bond": "N-H", "radicals_formed": "COC(=O)COC(=O)[N]CF + hydrogen atom, [H]", "bond_dissociation_enthalpy_kj_per_mol": 456.6}
{"bond": "C-H", "radicals_formed": "COC(=O)COC(=O)N[CH]F + hydrogen atom, [H]", "bond_dissociation_enthalpy_kj_per_mol": 416.6}

**COCOC(=O)c1cccc(C(N)=O)c1**

{"bond": "C-O", "radicals_formed": "methyl radical, [CH3] + NC(=O)c1cccc(C(=O)OC[O])c1", "bond_dissociation_enthalpy_kj_per_mol": 347.0}
{"bond": "C-O", "radicals_formed": "methoxy radical, C[O] + [CH2]OC(=O)c1cccc(C(N)=O)c1", "bond_dissociation_enthalpy_kj_per_mol": 372.7}
{"bond": "C-O", "radicals_formed": "[CH2]OC + NC(=O)c1cccc(C([O])=O)c1", "bond_dissociation_enthalpy_kj_per_mol": 377.8}
{"bond": "C-O", "radicals_formed": "COC[O] + NC(=O)c1cccc([C]=O)c1", "bond_dissociation_enthalpy_kj_per_mol": 408.0}
{"bond": "C-C", "radicals_formed": "COCO[C]=O + NC(=O)c1c[c]ccc1", "bond_dissociation_enthalpy_kj_per_mol": 446.9}
{"bond": "C-C", "radicals_formed": "COCOC(=O)c1c[c]ccc1 + N[C]=O", "bond_dissociation_enthalpy_kj_per_mol": 421.9}
{"bond": "C-N", "radicals_formed": "COCOC(=O)c1cccc([C]=O)c1 + amino radical, [NH2]", "bond_dissociation_enthalpy_kj_per_mol": 413.2}
{"bond": "C-H", "radicals_formed": "[CH2]OCOC(=O)c1cccc(C(N)=O)c1 + hydrogen atom, [H]", "bond_dissociation_enthalpy_kj_per_mol": 411.3}
{"bond": "C-H", "radicals_formed": "CO[CH]OC(=O)c1cccc(C(N)=O)c1 + hydrogen atom, [H]", "bond_dissociation_enthalpy_kj_per_mol": 410.7}
{"bond": "C-H", "radicals_formed": "COCOC(=O)c1[c]ccc(C(N)=O)c1 + hydrogen atom, [H]", "bond_dissociation_enthalpy_kj_per_mol": 476.6}
{"bond": "C-H", "radicals_formed": "COCOC(=O)c1c[c]cc(C(N)=O)c1 + hydrogen atom, [H]", "bond_dissociation_enthalpy_kj_per_mol": 473.5}
{"bond": "C-H", "radicals_formed": "COCOC(=O)c1cc[c]c(C(N)=O)c1 + hydrogen atom, [H]", "bond_dissociation_enthalpy_kj_per_mol": 466.6}
{"bond": "N-H", "radicals_formed": "COCOC(=O)c1cccc(C([NH])=O)c1 + hydrogen atom, [H]", "bond_dissociation_enthalpy_kj_per_mol": 465.9}
{"bond": "C-H", "radicals_formed": "COCOC(=O)c1[c]c(C(N)=O)ccc1 + hydrogen atom, [H]", "bond_dissociation_enthalpy_kj_per_mol": 469.6}

**Nc1nn[nH]c1OCC#Cc1ccc2c3c(nnc2c1)CC3**

{"bond": "C-N", "radicals_formed": "amino radical, [NH2] + C(#Cc1ccc2c3c(nnc2c1)CC3)COc1[c]nn[nH]1", "bond_dissociation_enthalpy_kj_per_mol": 458.8}
{"bond": "C-O", "radicals_formed": "Nc1[c][nH]nn1 + [O]CC#Cc1ccc2c3c(nnc2c1)CC3", "bond_dissociation_enthalpy_kj_per_mol": 449.8}
{"bond": "C-O", "radicals_formed": "Nc1nn[nH]c1[O] + [CH2]C#Cc1ccc2c3c(nnc2c1)CC3", "bond_dissociation_enthalpy_kj_per_mol": 118.1}
{"bond": "C-C", "radicals_formed": "[CH2]Oc1[nH]nnc1N + [C]#Cc1ccc2c3c(nnc2c1)CC3", "bond_dissociation_enthalpy_kj_per_mol": 503.6}
{"bond": "C-C", "radicals_formed": "[C]#CCOc1[nH]nnc1N + [c]1ccc2c3c(nnc2c1)CC3", "bond_dissociation_enthalpy_kj_per_mol": 588.0}
{"bond": "N-H", "radicals_formed": "[NH]c1nn[nH]c1OCC#Cc1ccc2c3c(nnc2c1)CC3 + hydrogen atom, [H]", "bond_dissociation_enthalpy_kj_per_mol": 359.1}
{"bond": "N-H", "radicals_formed": "NC1=C(OCC#Cc2ccc3c4c(nnc3c2)CC4)[N]N=N1 + hydrogen atom, [H]", "bond_dissociation_enthalpy_kj_per_mol": 340.0}
{"bond": "C-H", "radicals_formed": "Nc1nn[nH]c1O[CH]C#Cc1ccc2c3c(nnc2c1)CC3 + hydrogen atom, [H]", "bond_dissociation_enthalpy_kj_per_mol": 346.3}
{"bond": "C-H", "radicals_formed": "Nc1nn[nH]c1OCC#Cc1[c]cc2c3c(nnc2c1)CC3 + hydrogen atom, [H]", "bond_dissociation_enthalpy_kj_per_mol": 478.4}
{"bond": "C-H", "radicals_formed": "Nc1nn[nH]c1OCC#Cc1c[c]c2c3c(nnc2c1)CC3 + hydrogen atom, [H]", "bond_dissociation_enthalpy_kj_per_mol": 474.4}
{"bond": "C-H", "radicals_formed": "Nc1nn[nH]c1OCC#Cc1[c]c2nnc3c(c2cc1)CC3 + hydrogen atom, [H]", "bond_dissociation_enthalpy_kj_per_mol": 487.1}
{"bond": "C-H", "radicals_formed": "Nc1nn[nH]c1OCC#Cc1ccc2c3c(nnc2c1)[CH]C3 + hydrogen atom, [H]", "bond_dissociation_enthalpy_kj_per_mol": 393.6}
{"bond": "C-H", "radicals_formed": "Nc1nn[nH]c1OCC#Cc1ccc2c3c(nnc2c1)C[CH]3 + hydrogen atom, [H]", "bond_dissociation_enthalpy_kj_per_mol": 378.5}

**NCc1ccccc1Br**

{"bond": "C-N", "radicals_formed": "amino radical, [NH2] + [CH2]c1ccccc1Br", "bond_dissociation_enthalpy_kj_per_mol": 309.5}
{"bond": "C-C", "radicals_formed": "[CH2]N + Brc1[c]cccc1", "bond_dissociation_enthalpy_kj_per_mol": 407.3}
{"bond": "C-Br", "radicals_formed": "NCc1[c]cccc1 + bromine atom, [Br]", "bond_dissociation_enthalpy_kj_per_mol": 346.4}
{"bond": "N-H", "radicals_formed": "[NH]Cc1ccccc1Br + hydrogen atom, [H]", "bond_dissociation_enthalpy_kj_per_mol": 418.3}
{"bond": "C-H", "radicals_formed": "N[CH]c1ccccc1Br + hydrogen atom, [H]", "bond_dissociation_enthalpy_kj_per_mol": 337.0}
{"bond": "C-H", "radicals_formed": "NCc1[c]cccc1Br + hydrogen atom, [H]", "bond_dissociation_enthalpy_kj_per_mol": 470.3}
{"bond": "C-H", "radicals_formed": "NCc1c[c]ccc1Br + hydrogen atom, [H]", "bond_dissociation_enthalpy_kj_per_mol": 473.3}
{"bond": "C-H", "radicals_formed": "NCc1cc[c]cc1Br + hydrogen atom, [H]", "bond_dissociation_enthalpy_kj_per_mol": 473.0}
{"bond": "C-H", "radicals_formed": "NCc1ccc[c]c1Br + hydrogen atom, [H]", "bond_dissociation_enthalpy_kj_per_mol": 475.6}